Reaction thermochemistry (calculated, gas phase, 298.15 K, ±3 kJ/mol):

| reaction | type | ΔH (kJ/mol) | ΔG (kJ/mol) |
| --- | --- | --- | --- |
| NC(=O)CO[SiH2]C1CC1 + chlorine, ClCl → NC(=O)C(Cl)O[SiH2]C1CC1 + hydrogen chloride, Cl | chlorination of a saturated carbon | -120.7 | -114.6 |